Computed reaction energies (gas phase, 298.15 K, machine-learned potential, ±0.03 eV):

reaction                                                                     reaction enthalpy (eV)  Gibbs energy of reaction (eV)  log10 K
CCC1CCC(=O)C([N+](=O)[O-])C1 + ClCl ⇌ CC(Cl)C1CCC(=O)C([N+](=O)[O-])C1 + Cl  -1.347                  -1.306                         22.1
CCC1CCC(=O)C([N+](=O)[O-])C1 + CN ⇌ CCC1CCC(=NC)C([N+](=O)[O-])C1 + O        -0.136                  -0.092                         1.6
CCC1CCC(=O)C([N+](=O)[O-])C1 + ClCl ⇌ CCC1CCC(=O)C([N+](=O)[O-])C1Cl + Cl    -1.229                  -1.204                         20.4
CCC1CCC(=O)C([N+](=O)[O-])C1 + CO ⇌ CCC1CCC(O)(OC)C([N+](=O)[O-])C1          -0.665                  -0.079                         1.3
CCC1CCC(=O)C(c2ccccc2)C1 + ClCl ⇌ CCC1CCC(=O)C(c2cccc(Cl)c2)C1 + Cl          -1.289                  -1.257                         21.2
CCC1CCC(=O)C(c2ccccc2)C1 + NO ⇌ CCC1CCC(=NO)C(c2ccccc2)C1 + O                -0.447                  -0.372                         6.3
CCC1CCC(=O)C(c2ccccc2)C1 + ClCl ⇌ CCC1CCC(=O)C(c2ccc(Cl)cc2)C1 + Cl          -1.285                  -1.256                         21.2
CCC1CCC(=O)C(c2ccccc2)C1 + CN ⇌ CCC1CCC(=NC)C(c2ccccc2)C1 + O                0.016                   0.071                          -1.2
CCC1CCC(=O)CC1 + NO ⇌ CCC1CCC(=NO)CC1 + O                                    -0.482                  -0.406                         6.9
CCC1CCC(=O)CC1 + CN ⇌ CCC1CCC(=NC)CC1 + O                                    -0.006                  0.048                          -0.8
CCC1CCC(=O)CC1 + CO ⇌ CCC1CCC(O)(OC)CC1                                      -0.465                  0.127                          -2.1
CCC1CCC(=O)CC1 + C#N ⇌ CCC1CCC(O)(C#N)CC1                                    -0.569                  -0.067                         1.1